Conformers of N#C[C@H]1C[C@](/C=N/O)([N+](=O)[O-])C[C@@H](Cl)N1, computed (gas phase, atoms numbered as in the SMILES, hydrogens last, ±0.4 kJ/mol)

{"conformer": "1", "shape": "C4-C5-C6-N7 2°; C6-N7-O8-H20 -180°; C4-C5-N9-O10 12°; C2 on C3 equatorial; C6 on C5 equatorial; N9 on C5 axial; Cl14 on C13 equatorial", "relative_energy_kj_per_mol": 0.00}
{"conformer": "2", "shape": "C4-C5-C6-N7 125°; C6-N7-O8-H20 -180°; C4-C5-N9-O10 45°; C2 on C3 equatorial; C6 on C5 equatorial; N9 on C5 axial; Cl14 on C13 equatorial", "relative_energy_kj_per_mol": 0.92}
{"conformer": "3", "shape": "C4-C5-C6-N7 2°; C6-N7-O8-H20 179°; C4-C5-N9-O10 11°; C2 on C3 equatorial; C6 on C5 equatorial; N9 on C5 axial; Cl14 on C13 equatorial", "relative_energy_kj_per_mol": 4.44}
{"conformer": "4", "shape": "C4-C5-C6-N7 123°; C6-N7-O8-H20 -179°; C4-C5-N9-O10 -139°; C2 on C3 equatorial; C6 on C5 equatorial; N9 on C5 axial; Cl14 on C13 equatorial", "relative_energy_kj_per_mol": 5.77}